Calculated enthalpies of homolysis (gas phase, 298.15 K, from a machine-learned potential, ±0.6 kcal/mol)

**CC(C)COC(=O)C(N)c1ccccc1**

{"bond": "C-C", "radicals_formed": "[CH3] + C[CH]COC(=O)C(N)c1ccccc1", "enthalpy_of_homolysis_kcal_per_mol": 88.6}
{"bond": "C-C", "radicals_formed": "C[CH]C + [CH2]OC(=O)C(N)c1ccccc1", "enthalpy_of_homolysis_kcal_per_mol": 89.4}
{"bond": "C-O", "radicals_formed": "[CH2]C(C)C + NC(C([O])=O)c1ccccc1", "enthalpy_of_homolysis_kcal_per_mol": 91.1}
{"bond": "C-O", "radicals_formed": "CC(C)C[O] + NC([C]=O)c1ccccc1", "enthalpy_of_homolysis_kcal_per_mol": 100.8}
{"bond": "C-C", "radicals_formed": "CC(C)CO[C]=O + N[CH]c1ccccc1", "enthalpy_of_homolysis_kcal_per_mol": 74.0}
{"bond": "C-N", "radicals_formed": "CC(C)COC(=O)[CH]c1ccccc1 + [NH2]", "enthalpy_of_homolysis_kcal_per_mol": 70.8}
{"bond": "C-C", "radicals_formed": "CC(C)COC(=O)[CH]N + [c]1ccccc1", "enthalpy_of_homolysis_kcal_per_mol": 83.3}
{"bond": "C-H", "radicals_formed": "[CH2]C(C)COC(=O)C(N)c1ccccc1 + [H]", "enthalpy_of_homolysis_kcal_per_mol": 101.8}
{"bond": "C-H", "radicals_formed": "C[C](C)COC(=O)C(N)c1ccccc1 + [H]", "enthalpy_of_homolysis_kcal_per_mol": 96.3}
{"bond": "C-H", "radicals_formed": "CC(C)[CH]OC(=O)C(N)c1ccccc1 + [H]", "enthalpy_of_homolysis_kcal_per_mol": 99.3}
{"bond": "C-H", "radicals_formed": "CC(C)COC(=O)[C](N)c1ccccc1 + [H]", "enthalpy_of_homolysis_kcal_per_mol": 74.6}
{"bond": "N-H", "radicals_formed": "CC(C)COC(=O)C([NH])c1ccccc1 + [H]", "enthalpy_of_homolysis_kcal_per_mol": 100.9}
{"bond": "C-H", "radicals_formed": "CC(C)COC(=O)C(N)c1[c]cccc1 + [H]", "enthalpy_of_homolysis_kcal_per_mol": 112.6}
{"bond": "C-H", "radicals_formed": "CC(C)COC(=O)C(N)c1c[c]ccc1 + [H]", "enthalpy_of_homolysis_kcal_per_mol": 112.7}
{"bond": "C-H", "radicals_formed": "CC(C)COC(=O)C(N)c1cc[c]cc1 + [H]", "enthalpy_of_homolysis_kcal_per_mol": 112.9}

**COC(=O)C1CCC1c1ccc([N+](=O)[O-])cc1**

{"bond": "C-O", "radicals_formed": "[CH3] + [O]C(=O)C1CCC1c1ccc([N+](=O)[O-])cc1", "enthalpy_of_homolysis_kcal_per_mol": 88.3}
{"bond": "C-O", "radicals_formed": "C[O] + O=[C]C1CCC1c1ccc([N+](=O)[O-])cc1", "enthalpy_of_homolysis_kcal_per_mol": 100.6}
{"bond": "C-C", "radicals_formed": "CO[C]=O + O=[N+]([O-])c1ccc(C2[CH]CC2)cc1", "enthalpy_of_homolysis_kcal_per_mol": 95.3}
{"bond": "C-C", "radicals_formed": "COC(=O)C1[CH]CC1 + O=[N+]([O-])c1cc[c]cc1", "enthalpy_of_homolysis_kcal_per_mol": 106.1}
{"bond": "C-H", "radicals_formed": "[CH2]OC(=O)C1CCC1c1ccc([N+](=O)[O-])cc1 + [H]", "enthalpy_of_homolysis_kcal_per_mol": 100.0}
{"bond": "C-H", "radicals_formed": "COC(=O)[C]1CCC1c1ccc([N+](=O)[O-])cc1 + [H]", "enthalpy_of_homolysis_kcal_per_mol": 94.9}
{"bond": "C-H", "radicals_formed": "COC(=O)C1[CH]CC1c1ccc([N+](=O)[O-])cc1 + [H]", "enthalpy_of_homolysis_kcal_per_mol": 101.5}
{"bond": "C-H", "radicals_formed": "COC(=O)C1C[CH]C1c1ccc([N+](=O)[O-])cc1 + [H]", "enthalpy_of_homolysis_kcal_per_mol": 100.9}
{"bond": "C-H", "radicals_formed": "COC(=O)C1CC[C]1c1ccc([N+](=O)[O-])cc1 + [H]", "enthalpy_of_homolysis_kcal_per_mol": 86.0}
{"bond": "C-H", "radicals_formed": "COC(=O)C1CCC1c1[c]cc([N+](=O)[O-])cc1 + [H]", "enthalpy_of_homolysis_kcal_per_mol": 112.8}
{"bond": "C-H", "radicals_formed": "COC(=O)C1CCC1c1c[c]c([N+](=O)[O-])cc1 + [H]", "enthalpy_of_homolysis_kcal_per_mol": 115.3}
{"bond": "C-N", "radicals_formed": "COC(=O)C1CCC1c1cc[c]cc1 + O=[N+][O-]", "enthalpy_of_homolysis_kcal_per_mol": 74.5}